Computed geometry (isolated molecules, Å, at the energy minimum)

24
C7H14N2O
C -0.4363 0.6819 -0.0162
C 0.9507 -1.1634 -1.0684
H 0.0790 -2.9292 -0.5178
N 1.8781 0.7497 0.1923
H 0.6998 -0.8127 1.0434
C -0.0427 1.9885 0.7092
C 1.4077 1.7517 1.1475
H 1.9168 -1.6682 -1.0191
C -1.7031 0.0420 0.5239
H -1.6096 -0.9559 -1.8193
H -0.6893 2.1943 1.5623
H -0.5632 0.9011 -1.0776
C -1.4376 -1.7503 -1.0892
C 0.7917 -0.2214 0.1175
N -0.0757 -2.1894 -1.1891
H -2.5798 0.5965 0.1710
H 1.4249 1.3753 2.1788
H 2.0192 2.6507 1.1025
H -1.6997 0.0860 1.6141
O -1.8432 -1.3368 0.2120
H -0.1060 2.8380 0.0329
H 0.9561 -0.5571 -1.9771
H -2.0820 -2.5932 -1.3262
H 2.7443 0.3218 0.4929
SMILES: C1C[C@@H]2COCNC[C@H]2N1

30
C9H18O2Si
C 0.9374 1.3927 -1.6981
C 0.1496 -1.4787 4.1488
H -0.2426 0.7289 -5.4468
H -0.5771 -2.1889 4.5464
H -0.8577 -3.3779 1.7548
H 0.1117 -0.5831 4.7715
C 1.1548 0.1267 1.8798
O -0.4275 -0.1435 -0.4867
H -1.3250 2.0361 -4.9200
C -0.2805 1.7675 -5.1042
C 0.0381 1.1459 -2.8841
C 0.5401 0.5967 -0.4827
H -2.6395 -0.9622 2.7370
H 0.8667 -3.1290 1.4982
H -1.9244 0.6436 2.8346
H -2.2147 -0.0970 1.2538
H 1.1407 -1.9220 4.2613
H -0.2998 -2.5028 0.3235
H 2.2372 1.4344 0.6153
H 0.9344 2.4537 -1.4346
C 1.3923 0.7614 0.7200
H -0.9990 1.3961 -2.6373
H 1.8686 0.3447 2.6722
H 0.1250 2.4147 -5.8761
C -1.9075 -0.2945 2.2780
C -0.1157 -2.6688 1.3823
Si -0.2184 -1.0812 2.3551
O 0.5021 1.9487 -3.9472
H 1.9730 1.1502 -1.9502
H 0.0580 0.0875 -3.1648
SMILES: COCCC(=O)/C=C\[Si](C)(C)C

14
C6H4ClNO2
Cl -0.5659 -3.3808 0.2339
H -1.0543 0.9364 2.3747
H -1.3372 -1.5357 2.2773
H 0.5930 -1.4406 -1.5689
C 0.2120 -0.9656 -0.6784
N -0.1254 1.0810 0.5445
C 0.3154 0.4091 -0.5213
O 0.9911 2.5426 -1.3290
H 0.5735 2.6513 -0.4567
C -0.7031 0.3771 1.5188
C 0.9584 1.2378 -1.6008
O 1.3982 0.7622 -2.6108
C -0.8625 -1.0015 1.4690
C -0.3933 -1.6734 0.3477
SMILES: O=C(O)c1cc(Cl)ccn1

32
C15H9BrN4O2S
H 2.7957 -0.0643 -0.3351
Br 0.5781 3.1772 -3.3471
C -0.8767 0.7594 -3.5008
C 2.0798 -0.4206 0.4020
H 0.3335 -1.7736 4.4385
N -2.2067 -1.1938 -3.7659
O 0.9778 -1.0146 -0.2071
C 0.0254 1.4138 4.2325
H -1.3800 1.1819 -4.3564
C 0.0882 1.4344 -2.8124
O 1.7142 0.7369 1.1406
N -0.0994 0.1959 4.7860
H 0.9749 3.5232 1.8001
H 2.4997 -1.1707 1.0612
H 1.4724 1.4938 -1.1595
C -1.2353 -0.5421 -3.0681
N 0.0160 3.8173 3.6046
C 0.7472 0.8938 -1.6846
N 1.0084 -0.6642 2.8374
C 0.4060 -0.7697 4.0436
S -0.5162 2.9054 4.8916
C -2.5370 -2.4005 -3.3632
C 0.4125 -0.3705 -1.2731
C -0.5907 -1.1194 -1.9490
H -0.4956 -2.8770 -0.6975
C 1.1152 0.5391 2.3277
H -2.2784 -4.0540 -1.9947
C -0.9735 -2.4177 -1.5498
C 0.6236 1.6721 2.9971
C -1.9514 -3.0599 -2.2612
C 0.5842 3.0654 2.6972
H -3.3122 -2.8969 -3.9345
SMILES: Brc1cc(OCOc2ncnc3sncc23)c2cccnc2c1

20
C6H3F5N4OS
F 2.4756 4.0556 1.4433
N 0.2473 1.3512 0.9147
F 0.3288 4.1840 1.3387
C 1.1917 0.0583 -0.8308
C 1.2968 2.1470 0.7192
C -2.4526 -3.3798 -0.7996
S 1.2035 -1.3041 -1.9187
H -1.6868 -0.2636 1.1360
H -1.5230 -3.9021 -1.0072
O -2.2677 -2.3223 0.0780
N 2.2651 1.9839 -0.1638
N 2.2063 0.9166 -0.9532
F -2.9790 -2.9352 -1.9496
C 0.1784 0.2826 0.1382
N -1.1212 -1.6421 -0.3103
F -3.3416 -4.1784 -0.2171
C 1.3551 3.3742 1.6084
F 1.2646 3.0203 2.8903
H 2.3387 -0.8724 -2.4906
C -0.9800 -0.5738 0.3739
SMILES: FC(F)O/N=C/c1nc(C(F)(F)F)nnc1S

20
C6H3F5N4OS
C 0.1187 1.7147 0.3334
H -2.9669 -0.3394 -1.9552
F 2.9630 1.7035 -2.3704
C -0.4258 -1.5863 1.6229
C -0.3834 0.3258 0.4463
N 0.7308 2.2385 -0.6555
F -0.3773 -3.5934 2.8569
S -2.0181 0.5890 -1.7782
H 1.4799 2.9604 -2.7810
C -1.3237 -0.2708 -0.4282
F -0.2685 -1.7425 3.9517
N -1.7590 -1.5113 -0.2102
N 0.0416 -0.3416 1.5011
H 0.0144 2.3583 1.1963
F 1.4215 -2.4127 2.7971
F 1.4118 1.2369 -3.8011
N -1.2881 -2.1933 0.8304
C 0.0900 -2.3577 2.8229
O 0.8672 1.3248 -1.7044
C 1.6719 1.8970 -2.6746
SMILES: FC(F)O/N=C\c1nc(C(F)(F)F)nnc1S